## Proton affinities of CNC(=O)NCC(=O)O, calculated (isolated molecules, 298.15 K, from a machine-learned potential, ±0.5 kcal/mol)

ion formed,atom,proton affinity (kcal/mol)
CNC(=[OH+])NCC(=O)O,O,220.4